# Effects of one substituent (calculated, isolated molecules, 298.15 K, machine-learned potential, ±2 kJ/mol)

## Bond dissociation enthalpy

| substituent | molecule | product | bond dissociation enthalpy (kJ/mol) |
| --- | --- | --- | --- |
| dimethylphosphino | COC(O)(CO)P(C)C | CO[C](O)P(C)C + [CH2]O | 340.4 |
| H | COC(O)CO | CO[CH]O + [CH2]O | 369.8 |
| acetyl | COC(O)(CO)C(C)=O | CO[C](O)C(C)=O + [CH2]O | 290.5 |
| methyl | COC(C)(O)CO | CO[C](C)O + [CH2]O | 367.3 |
| cyano | COC(O)(C#N)CO | CO[C](O)C#N + [CH2]O | 338.5 |
| trifluoromethyl | COC(O)(CO)C(F)(F)F | CO[C](O)C(F)(F)F + [CH2]O | 362.8 |

## Imine formation with methylamine with CN

| substituent | molecule | product | reaction enthalpy (kJ/mol) |
| --- | --- | --- | --- |
| mercapto | O=C(CC(F)(F)F)c1cccc(S)c1 | CN=C(CC(F)(F)F)c1cccc(S)c1 + O | -4.3 |
| ethyl | CCc1cccc(C(=O)CC(F)(F)F)c1 | CCc1cccc(C(CC(F)(F)F)=NC)c1 + O | -2.3 |
| H | O=C(CC(F)(F)F)c1ccccc1 | CN=C(CC(F)(F)F)c1ccccc1 + O | -4.8 |
| methylsulfonyl | CS(=O)(=O)c1cccc(C(=O)CC(F)(F)F)c1 | CN=C(CC(F)(F)F)c1cccc(S(C)(=O)=O)c1 + O | -7.3 |
| hydroxy | O=C(CC(F)(F)F)c1cccc(O)c1 | CN=C(CC(F)(F)F)c1cccc(O)c1 + O | -3.3 |
| hydroxymethyl | O=C(CC(F)(F)F)c1cccc(CO)c1 | CN=C(CC(F)(F)F)c1cccc(CO)c1 + O | -5.1 |
| amino | Nc1cccc(C(=O)CC(F)(F)F)c1 | CN=C(CC(F)(F)F)c1cccc(N)c1 + O | -1.2 |
| trifluoromethyl | O=C(CC(F)(F)F)c1cccc(C(F)(F)F)c1 | CN=C(CC(F)(F)F)c1cccc(C(F)(F)F)c1 + O | -8.2 |
| tert-butyl | CC(C)(C)c1cccc(C(=O)CC(F)(F)F)c1 | CN=C(CC(F)(F)F)c1cccc(C(C)(C)C)c1 + O | -4.8 |
| fluoro | O=C(CC(F)(F)F)c1cccc(F)c1 | CN=C(CC(F)(F)F)c1cccc(F)c1 + O | -5.8 |
| cyclopropyl | O=C(CC(F)(F)F)c1cccc(C2CC2)c1 | CN=C(CC(F)(F)F)c1cccc(C2CC2)c1 + O | -3.4 |
| carbamoyl | NC(=O)c1cccc(C(=O)CC(F)(F)F)c1 | CN=C(CC(F)(F)F)c1cccc(C(N)=O)c1 + O | -5.5 |

## Proton affinity

| substituent | molecule | product | proton affinity (kJ/mol) |
| --- | --- | --- | --- |
| vinyl | C=CC(N)C(=O)OCNC(C)=O | C=CC(N)C(=[OH+])OCNC(C)=O | 895.9 |
| methyl | CC(=O)NCOC(=O)C(C)N | CC(=O)NCOC(=[OH+])C(C)N | 897.9 |
| phenyl | CC(=O)NCOC(=O)C(N)c1ccccc1 | CC(=O)NCOC(=[OH+])C(N)c1ccccc1 | 905.5 |
| chloro | CC(=O)NCOC(=O)C(N)Cl | CC(=O)NCOC(=[OH+])C(N)Cl | 847.2 |
| isopropyl | CC(=O)NCOC(=O)C(N)C(C)C | CC(=O)NCOC(=[OH+])C(N)C(C)C | 905.3 |
| tert-butyl | CC(=O)NCOC(=O)C(N)C(C)(C)C | CC(=O)NCOC(=[OH+])C(N)C(C)(C)C | 905.8 |
| ethynyl | C#CC(N)C(=O)OCNC(C)=O | C#CC(N)C(=[OH+])OCNC(C)=O | 884.6 |
| H | CC(=O)NCOC(=O)CN | CC(=O)NCOC(=[OH+])CN | 892.6 |
| ethyl | CCC(N)C(=O)OCNC(C)=O | CCC(N)C(=[OH+])OCNC(C)=O | 903.0 |